Calculated bonds broken and formed (gas phase, 298.15 K, bond dissociation enthalpies in kcal/mol, from a machine-learned potential, ±0.5 kcal/mol)

CC(=O)C=CN(C)C + S (hydrogen sulfide) → CC(=O)C=CS + CNC (dimethylamine)
Broken: C-N in CC(=O)C=CN(C)C 100.4, S-H in S (hydrogen sulfide) 90.9
Formed: C-S in CC(=O)C=CS 89.5, N-H in CNC (dimethylamine) 93.8
ΔH = 191.3 - 183.3 = 8.0 kcal/mol